**Isomers of C16H16FNO4S (calculated, isolated molecules, 298.15 K, from a machine-learned potential, ±0.04 eV)**

isomer: ΔH relative to the lowest isomer listed (eV)
C#Cc1cccc(C=O)c1S[C@H]1CC[C@@H]([N+](=O)[O-])C[C@@H](F)OC1: 4.876
COC(=O)[C@H](Cc1ccc(F)cc1S(N)(=O)=O)c1ccccc1: 0.000
CCOc1cc(CNc2coc(C(C)=O)c2C=O)c(S)cc1F: 1.587